Bond lengths and angles, computed (isolated molecules, atoms numbered as in the SMILES, hydrogens last):

NC(=O)CC#CCC=O:

{"bond": "N1-C2", "length_angstrom": 1.348}
{"bond": "C2=O3", "length_angstrom": 1.216}
{"bond": "C2-C4", "length_angstrom": 1.532}
{"bond": "C4-C5", "length_angstrom": 1.457}
{"bond": "C5#C6", "length_angstrom": 1.205}
{"bond": "C6-C7", "length_angstrom": 1.454}
{"bond": "C7-C8", "length_angstrom": 1.514}
{"bond": "C8=O9", "length_angstrom": 1.205}
{"bond": "N1-H10", "length_angstrom": 1.003}
{"bond": "N1-H11", "length_angstrom": 1.008}
{"bond": "C4-H12", "length_angstrom": 1.089}
{"bond": "C4-H13", "length_angstrom": 1.089}
{"bond": "C7-H14", "length_angstrom": 1.093}
{"bond": "C7-H15", "length_angstrom": 1.093}
{"bond": "C8-H16", "length_angstrom": 1.102}

{"angle": "N1-C2-O3", "value_degrees": 123.9}
{"angle": "N1-C2-C4", "value_degrees": 116.6}
{"angle": "O3-C2-C4", "value_degrees": 119.5}
{"angle": "C2-C4-C5", "value_degrees": 114.6}
{"angle": "C4-C5-C6", "value_degrees": 173.9}
{"angle": "C5-C6-C7", "value_degrees": 172.5}
{"angle": "C6-C7-C8", "value_degrees": 111.8}
{"angle": "C7-C8-O9", "value_degrees": 124.5}

COC(=O)c1cccc(-c2ccccc2)c1N:

{"bond": "C1-O2", "length_angstrom": 1.430}
{"bond": "O2-C3", "length_angstrom": 1.343}
{"bond": "C3=O4", "length_angstrom": 1.216}
{"bond": "C3-C5", "length_angstrom": 1.474}
{"bond": "C5:C6", "length_angstrom": 1.401}
{"bond": "C6:C7", "length_angstrom": 1.379}
{"bond": "C7:C8", "length_angstrom": 1.395}
{"bond": "C8:C9", "length_angstrom": 1.386}
{"bond": "C9-C10", "length_angstrom": 1.484}
{"bond": "C10:C11", "length_angstrom": 1.399}
{"bond": "C11:C12", "length_angstrom": 1.390}
{"bond": "C12:C13", "length_angstrom": 1.391}
{"bond": "C13:C14", "length_angstrom": 1.390}
{"bond": "C14:C15", "length_angstrom": 1.390}
{"bond": "C9:C16", "length_angstrom": 1.418}
{"bond": "C16-N17", "length_angstrom": 1.366}
{"bond": "C16:C5", "length_angstrom": 1.414}
{"bond": "C15:C10", "length_angstrom": 1.397}
{"bond": "C1-H18", "length_angstrom": 1.087}
{"bond": "C1-H19", "length_angstrom": 1.087}
{"bond": "C1-H20", "length_angstrom": 1.084}
{"bond": "C6-H21", "length_angstrom": 1.079}
{"bond": "C7-H22", "length_angstrom": 1.080}
{"bond": "C8-H23", "length_angstrom": 1.082}
{"bond": "C11-H24", "length_angstrom": 1.082}
{"bond": "C12-H25", "length_angstrom": 1.081}
{"bond": "C13-H26", "length_angstrom": 1.081}
{"bond": "C14-H27", "length_angstrom": 1.081}
{"bond": "C15-H28", "length_angstrom": 1.082}
{"bond": "N17-H29", "length_angstrom": 1.007}
{"bond": "N17-H30", "length_angstrom": 1.003}

{"angle": "C1-O2-C3", "value_degrees": 114.5}
{"angle": "O2-C3-O4", "value_degrees": 121.5}
{"angle": "O2-C3-C5", "value_degrees": 112.9}
{"angle": "O4-C3-C5", "value_degrees": 125.6}
{"angle": "C3-C5-C6", "value_degrees": 119.6}
{"angle": "C3-C5-C16", "value_degrees": 120.3}
{"angle": "C6-C5-C16", "value_degrees": 120.1}
{"angle": "C5-C6-C7", "value_degrees": 121.1}
{"angle": "C6-C7-C8", "value_degrees": 118.8}
{"angle": "C7-C8-C9", "value_degrees": 121.8}
{"angle": "C8-C9-C10", "value_degrees": 119.3}
{"angle": "C8-C9-C16", "value_degrees": 119.7}
{"angle": "C10-C9-C16", "value_degrees": 121.0}
{"angle": "C9-C10-C11", "value_degrees": 121.3}

C[C@H](c1ccc(NO)c(O)c1)c1ncnc2ccccc12:

{"bond": "C1-C2", "length_angstrom": 1.526}
{"bond": "C2-C3", "length_angstrom": 1.517}
{"bond": "C3:C4", "length_angstrom": 1.398}
{"bond": "C4:C5", "length_angstrom": 1.386}
{"bond": "C5:C6", "length_angstrom": 1.391}
{"bond": "C6-N7", "length_angstrom": 1.430}
{"bond": "N7-O8", "length_angstrom": 1.449}
{"bond": "C6:C9", "length_angstrom": 1.395}
{"bond": "C9-O10", "length_angstrom": 1.353}
{"bond": "C9:C11", "length_angstrom": 1.391}
{"bond": "C2-C12", "length_angstrom": 1.513}
{"bond": "C12:N13", "length_angstrom": 1.314}
{"bond": "N13:C14", "length_angstrom": 1.360}
{"bond": "C14:N15", "length_angstrom": 1.306}
{"bond": "N15:C16", "length_angstrom": 1.365}
{"bond": "C16:C17", "length_angstrom": 1.413}
{"bond": "C17:C18", "length_angstrom": 1.371}
{"bond": "C18:C19", "length_angstrom": 1.412}
{"bond": "C19:C20", "length_angstrom": 1.372}
{"bond": "C20:C21", "length_angstrom": 1.415}
{"bond": "C11:C3", "length_angstrom": 1.390}
{"bond": "C21:C12", "length_angstrom": 1.428}
{"bond": "C21:C16", "length_angstrom": 1.412}
{"bond": "C1-H22", "length_angstrom": 1.087}
{"bond": "C1-H23", "length_angstrom": 1.089}
{"bond": "C1-H24", "length_angstrom": 1.089}
{"bond": "C2-H25", "length_angstrom": 1.092}
{"bond": "C4-H26", "length_angstrom": 1.082}
{"bond": "C5-H27", "length_angstrom": 1.082}
{"bond": "N7-H28", "length_angstrom": 1.013}
{"bond": "O8-H29", "length_angstrom": 0.960}
{"bond": "O10-H30", "length_angstrom": 0.968}
{"bond": "C11-H31", "length_angstrom": 1.082}
{"bond": "C14-H32", "length_angstrom": 1.082}
{"bond": "C17-H33", "length_angstrom": 1.080}
{"bond": "C18-H34", "length_angstrom": 1.081}
{"bond": "C19-H35", "length_angstrom": 1.081}
{"bond": "C20-H36", "length_angstrom": 1.080}

{"angle": "C1-C2-C3", "value_degrees": 110.6}
{"angle": "C1-C2-C12", "value_degrees": 112.4}
{"angle": "C3-C2-C12", "value_degrees": 110.1}
{"angle": "C2-C3-C4", "value_degrees": 120.1}
{"angle": "C2-C3-C11", "value_degrees": 120.1}
{"angle": "C4-C3-C11", "value_degrees": 119.8}
{"angle": "C3-C4-C5", "value_degrees": 120.0}
{"angle": "C4-C5-C6", "value_degrees": 120.3}
{"angle": "C5-C6-N7", "value_degrees": 123.9}
{"angle": "C5-C6-C9", "value_degrees": 119.8}
{"angle": "N7-C6-C9", "value_degrees": 116.3}
{"angle": "C6-N7-O8", "value_degrees": 108.4}
{"angle": "C6-C9-O10", "value_degrees": 120.5}
{"angle": "C6-C9-C11", "value_degrees": 120.0}